Computed enthalpies of isomers (isolated molecules, 298.15 K, ±0.2 kcal/mol):

C10H17NO4S:

| isomer | ΔH relative to the lowest isomer listed (kcal/mol) |
| --- | --- |
| O=C(O)[C@H]1CNC[C@H]2SCO[C@@H](CCO)[C@@H]21 | 0.0 |
| O=C(O)[C@H]1CNC[C@H]2SCO[C@@H](CCO)[C@H]21 | 0.7 |
| O=C(O)[C@H]1CNC[C@H]2SCO[C@H](CCO)[C@H]21 | 2.4 |
| O=C(O)[C@H]1CNC[C@H]2SCO[C@H](CCO)[C@@H]21 | 2.9 |

C5H8O3:

| isomer | ΔH relative to the lowest isomer listed (kcal/mol) |
| --- | --- |
| O=C(O)C/C=C/CO | 0.0 |
| O=C(O)C/C=C\CO | 0.1 |

C8H9NO2:

| isomer | ΔH relative to the lowest isomer listed (kcal/mol) |
| --- | --- |
| C#CCC(=O)/C=C\CC(N)=O | 0.0 |
| C#CCC(=O)/C=C/CC(N)=O | 1.7 |